Calculated reaction thermochemistry (gas phase, 298.15 K, from a machine-learned potential, ±3 kJ/mol)

{"reaction": "CN(C)C1C=CCC=C1 + hydrogen ([H][H]) -> CN(C)C1C=CCCC1", "reaction_enthalpy_kj_per_mol": -110.2}
{"reaction": "CC(=O)Oc1cc(CN)[nH]n1 + water (O) -> acetic acid (CC(=O)O) + NCc1cc(O)n[nH]1", "reaction_enthalpy_kj_per_mol": -16.1}